**Computed geometry and vibrations of COC(=O)[C@@H]1CNCC[C@H]1CN, C8H16N2O2 (gas phase, Å, at the energy minimum)**

Harmonic vibrations (cm^-1): 45, 86, 112, 141, 160, 171, 202, 227, 262, 278, 310, 339, 351, 405, 439, 489, 499, 578, 736, 755, 798, 810, 841, 891, 902, 942, 974, 995, 1014, 1030, 1061, 1070, 1104, 1119, 1155, 1172, 1184, 1189, 1200, 1222, 1238, 1271, 1305, 1316, 1330, 1360, 1367, 1368, 1392, 1396, 1418, 1435, 1477, 1482, 1492, 1495, 1499, 1502, 1508, 1518, 1656, 1777, 2976, 3005, 3018, 3030, 3036, 3048, 3054, 3062, 3066, 3092, 3096, 3143, 3176, 3501, 3507, 3592
Zero-point energy: 156.2 kcal/mol
Entropy at 298.15 K (vibrations below 60 cm^-1 counted as 60): 454.8 J/(mol K)
Rotational constants (GHz): 1.397, 0.706, 0.528

28
COC(=O)[C@@H]1CNCC[C@H]1CN
C -0.1370 -1.6688 3.3965
O 0.3295 -0.7207 2.4337
C -0.4159 -0.6534 1.3218
O -1.4361 -1.2817 1.1667
C 0.0981 0.3843 0.3598
C -0.7788 1.6399 0.5560
N -0.5094 2.7176 -0.3784
C -0.6074 2.2551 -1.7568
C 0.2865 1.0573 -2.0509
C 0.0280 -0.1011 -1.0895
C 1.0180 -1.2234 -1.3751
N 0.8845 -2.3267 -0.4285
H -1.1566 -1.4387 3.6947
H 0.5389 -1.5865 4.2400
H -0.1057 -2.6708 2.9757
H 1.1316 0.6239 0.6215
H -0.6587 2.0154 1.5723
H -1.8241 1.3448 0.4357
H 0.4185 3.0883 -0.2122
H -0.3690 3.0858 -2.4205
H -1.6516 1.9860 -1.9370
H 1.3336 1.3677 -1.9634
H 0.1394 0.7199 -3.0797
H -0.9886 -0.4748 -1.2548
H 0.8938 -1.5257 -2.4225
H 2.0309 -0.8245 -1.2764
H -0.0413 -2.7318 -0.4858
H 1.5487 -3.0574 -0.6430